Effects of one substituent, computed (gas phase, 298.15 K, ±1.9 kJ/mol)

Bond dissociation enthalpy:

{"substituent": "vinyl", "molecule": "C=CC(C)(C)CS", "product": "C=C[C](C)CS + [CH3]", "bond_dissociation_enthalpy_kj_per_mol": 305.2}
{"substituent": "phenyl", "molecule": "CC(C)(CS)c1ccccc1", "product": "[CH3] + C[C](CS)c1ccccc1", "bond_dissociation_enthalpy_kj_per_mol": 316.2}
{"substituent": "formyl", "molecule": "CC(C)(C=O)CS", "product": "[CH3] + C[C](C=O)CS", "bond_dissociation_enthalpy_kj_per_mol": 318.8}
{"substituent": "ethynyl", "molecule": "C#CC(C)(C)CS", "product": "C#C[C](C)CS + [CH3]", "bond_dissociation_enthalpy_kj_per_mol": 320.6}
{"substituent": "acetyl", "molecule": "CC(=O)C(C)(C)CS", "product": "C[C](CS)C(C)=O + [CH3]", "bond_dissociation_enthalpy_kj_per_mol": 324.1}
{"substituent": "dimethylamino", "molecule": "CN(C)C(C)(C)CS", "product": "C[C](CS)N(C)C + [CH3]", "bond_dissociation_enthalpy_kj_per_mol": 328.5}
{"substituent": "carboxy", "molecule": "CC(C)(CS)C(=O)O", "product": "[CH3] + C[C](CS)C(=O)O", "bond_dissociation_enthalpy_kj_per_mol": 332.1}
{"substituent": "methoxycarbonyl", "molecule": "COC(=O)C(C)(C)CS", "product": "COC(=O)[C](C)CS + [CH3]", "bond_dissociation_enthalpy_kj_per_mol": 333.5}
{"substituent": "cyano", "molecule": "CC(C)(C#N)CS", "product": "[CH3] + C[C](C#N)CS", "bond_dissociation_enthalpy_kj_per_mol": 335.2}
{"substituent": "carbamoyl", "molecule": "CC(C)(CS)C(N)=O", "product": "[CH3] + C[C](CS)C(N)=O", "bond_dissociation_enthalpy_kj_per_mol": 338.1}
{"substituent": "methylthio", "molecule": "CSC(C)(C)CS", "product": "CS[C](C)CS + [CH3]", "bond_dissociation_enthalpy_kj_per_mol": 338.9}
{"substituent": "amino", "molecule": "CC(C)(N)CS", "product": "[CH3] + C[C](N)CS", "bond_dissociation_enthalpy_kj_per_mol": 339.0}
{"substituent": "tert-butyl", "molecule": "CC(C)(C)C(C)(C)CS", "product": "C[C](CS)C(C)(C)C + [CH3]", "bond_dissociation_enthalpy_kj_per_mol": 343.9}
{"substituent": "mercapto", "molecule": "CC(C)(S)CS", "product": "[CH3] + C[C](S)CS", "bond_dissociation_enthalpy_kj_per_mol": 346.1}
{"substituent": "acetamido", "molecule": "CC(=O)NC(C)(C)CS", "product": "C[C](CS)NC(C)=O + [CH3]", "bond_dissociation_enthalpy_kj_per_mol": 346.8}
{"substituent": "cyclopropyl", "molecule": "CC(C)(CS)C1CC1", "product": "[CH3] + C[C](CS)C1CC1", "bond_dissociation_enthalpy_kj_per_mol": 347.9}
{"substituent": "methoxy", "molecule": "COC(C)(C)CS", "product": "CO[C](C)CS + [CH3]", "bond_dissociation_enthalpy_kj_per_mol": 349.9}
{"substituent": "nitro", "molecule": "CC(C)(CS)[N+](=O)[O-]", "product": "[CH3] + C[C](CS)[N+](=O)[O-]", "bond_dissociation_enthalpy_kj_per_mol": 350.9}
{"substituent": "isopropyl", "molecule": "CC(C)C(C)(C)CS", "product": "C[C](CS)C(C)C + [CH3]", "bond_dissociation_enthalpy_kj_per_mol": 352.0}
{"substituent": "hydroxy", "molecule": "CC(C)(O)CS", "product": "[CH3] + C[C](O)CS", "bond_dissociation_enthalpy_kj_per_mol": 356.9}
{"substituent": "ethyl", "molecule": "CCC(C)(C)CS", "product": "CC[C](C)CS + [CH3]", "bond_dissociation_enthalpy_kj_per_mol": 357.4}
{"substituent": "methylsulfonyl", "molecule": "CC(C)(CS)S(C)(=O)=O", "product": "[CH3] + C[C](CS)S(C)(=O)=O", "bond_dissociation_enthalpy_kj_per_mol": 357.7}
{"substituent": "methyl", "molecule": "CC(C)(C)CS", "product": "[CH3] + C[C](C)CS", "bond_dissociation_enthalpy_kj_per_mol": 358.5}
{"substituent": "benzyl", "molecule": "CC(C)(CS)Cc1ccccc1", "product": "[CH3] + C[C](CS)Cc1ccccc1", "bond_dissociation_enthalpy_kj_per_mol": 358.9}
{"substituent": "hydroxymethyl", "molecule": "CC(C)(CO)CS", "product": "[CH3] + C[C](CO)CS", "bond_dissociation_enthalpy_kj_per_mol": 360.1}
{"substituent": "aminomethyl", "molecule": "CC(C)(CN)CS", "product": "[CH3] + C[C](CN)CS", "bond_dissociation_enthalpy_kj_per_mol": 360.4}
{"substituent": "chloro", "molecule": "CC(C)(Cl)CS", "product": "[CH3] + C[C](Cl)CS", "bond_dissociation_enthalpy_kj_per_mol": 361.2}
{"substituent": "bromo", "molecule": "CC(C)(Br)CS", "product": "[CH3] + C[C](Br)CS", "bond_dissociation_enthalpy_kj_per_mol": 364.0}
{"substituent": "H", "molecule": "CC(C)CS", "product": "[CH3] + C[CH]CS", "bond_dissociation_enthalpy_kj_per_mol": 365.3}
{"substituent": "trifluoromethyl", "molecule": "CC(C)(CS)C(F)(F)F", "product": "[CH3] + C[C](CS)C(F)(F)F", "bond_dissociation_enthalpy_kj_per_mol": 367.8}
{"substituent": "acetoxy", "molecule": "CC(=O)OC(C)(C)CS", "product": "C[C](CS)OC(C)=O + [CH3]", "bond_dissociation_enthalpy_kj_per_mol": 367.9}
{"substituent": "fluoro", "molecule": "CC(C)(F)CS", "product": "[CH3] + C[C](F)CS", "bond_dissociation_enthalpy_kj_per_mol": 374.9}

Deprotonation enthalpy:

{"substituent": "carboxymethyl", "molecule": "O=CCC#CCC(=O)O", "product": "O=C[CH-]C#CCC(=O)O", "deprotonation_enthalpy_kj_per_mol": 1387.9}
{"substituent": "cyanomethyl", "molecule": "N#CCC#CCC=O", "product": "N#CCC#C[CH-]C=O", "deprotonation_enthalpy_kj_per_mol": 1419.1}
{"substituent": "chloromethyl", "molecule": "O=CCC#CCCl", "product": "O=C[CH-]C#CCCl", "deprotonation_enthalpy_kj_per_mol": 1426.7}
{"substituent": "2-furyl", "molecule": "O=CCC#Cc1ccco1", "product": "O=C[CH-]C#Cc1ccco1", "deprotonation_enthalpy_kj_per_mol": 1427.0}
{"substituent": "2-oxopropyl", "molecule": "CC(=O)CC#CCC=O", "product": "CC(=O)CC#C[CH-]C=O", "deprotonation_enthalpy_kj_per_mol": 1430.0}
{"substituent": "aminomethyl", "molecule": "NCC#CCC=O", "product": "NCC#C[CH-]C=O", "deprotonation_enthalpy_kj_per_mol": 1446.5}
{"substituent": "H", "molecule": "C#CCC=O", "product": "C#C[CH-]C=O", "deprotonation_enthalpy_kj_per_mol": 1456.6}
{"substituent": "methyl", "molecule": "CC#CCC=O", "product": "CC#C[CH-]C=O", "deprotonation_enthalpy_kj_per_mol": 1466.8}

{"substituent": "nitro", "molecule": "O=C(O)COC(=O)C(O)[N+](=O)[O-]", "product": "O=C(O)COC(=O)[C-](O)[N+](=O)[O-]", "deprotonation_enthalpy_kj_per_mol": 1340.5}
{"substituent": "carboxy", "molecule": "O=C(O)COC(=O)C(O)C(=O)O", "product": "O=C(O)COC(=O)[C-](O)C(=O)O", "deprotonation_enthalpy_kj_per_mol": 1363.4}
{"substituent": "acetyl", "molecule": "CC(=O)C(O)C(=O)OCC(=O)O", "product": "CC(=O)[C-](O)C(=O)OCC(=O)O", "deprotonation_enthalpy_kj_per_mol": 1371.6}
{"substituent": "cyano", "molecule": "N#CC(O)C(=O)OCC(=O)O", "product": "N#C[C-](O)C(=O)OCC(=O)O", "deprotonation_enthalpy_kj_per_mol": 1377.7}
{"substituent": "methoxycarbonyl", "molecule": "COC(=O)C(O)C(=O)OCC(=O)O", "product": "COC(=O)[C-](O)C(=O)OCC(=O)O", "deprotonation_enthalpy_kj_per_mol": 1385.2}
{"substituent": "formyl", "molecule": "O=CC(O)C(=O)OCC(=O)O", "product": "O=C[C-](O)C(=O)OCC(=O)O", "deprotonation_enthalpy_kj_per_mol": 1388.5}
{"substituent": "methylsulfonyl", "molecule": "CS(=O)(=O)C(O)C(=O)OCC(=O)O", "product": "CS(=O)(=O)[C-](O)C(=O)OCC(=O)O", "deprotonation_enthalpy_kj_per_mol": 1388.9}
{"substituent": "carbamoyl", "molecule": "NC(=O)C(O)C(=O)OCC(=O)O", "product": "NC(=O)[C-](O)C(=O)OCC(=O)O", "deprotonation_enthalpy_kj_per_mol": 1393.8}
{"substituent": "phenyl", "molecule": "O=C(O)COC(=O)C(O)c1ccccc1", "product": "O=C(O)COC(=O)[C-](O)c1ccccc1", "deprotonation_enthalpy_kj_per_mol": 1402.8}
{"substituent": "trifluoromethyl", "molecule": "O=C(O)COC(=O)C(O)C(F)(F)F", "product": "O=C(O)COC(=O)[C-](O)C(F)(F)F", "deprotonation_enthalpy_kj_per_mol": 1403.1}
{"substituent": "ethynyl", "molecule": "C#CC(O)C(=O)OCC(=O)O", "product": "C#C[C-](O)C(=O)OCC(=O)O", "deprotonation_enthalpy_kj_per_mol": 1403.7}
{"substituent": "vinyl", "molecule": "C=CC(O)C(=O)OCC(=O)O", "product": "C=C[C-](O)C(=O)OCC(=O)O", "deprotonation_enthalpy_kj_per_mol": 1407.8}
{"substituent": "methylthio", "molecule": "CSC(O)C(=O)OCC(=O)O", "product": "CS[C-](O)C(=O)OCC(=O)O", "deprotonation_enthalpy_kj_per_mol": 1428.4}
{"substituent": "chloro", "molecule": "O=C(O)COC(=O)C(O)Cl", "product": "O=C(O)COC(=O)[C-](O)Cl", "deprotonation_enthalpy_kj_per_mol": 1440.6}
{"substituent": "bromo", "molecule": "O=C(O)COC(=O)C(O)Br", "product": "O=C(O)COC(=O)[C-](O)Br", "deprotonation_enthalpy_kj_per_mol": 1442.9}
{"substituent": "cyclopropyl", "molecule": "O=C(O)COC(=O)C(O)C1CC1", "product": "O=C(O)COC(=O)[C-](O)C1CC1", "deprotonation_enthalpy_kj_per_mol": 1442.9}
{"substituent": "benzyl", "molecule": "O=C(O)COC(=O)C(O)Cc1ccccc1", "product": "O=C(O)COC(=O)[C-](O)Cc1ccccc1", "deprotonation_enthalpy_kj_per_mol": 1445.9}
{"substituent": "acetamido", "molecule": "CC(=O)NC(O)C(=O)OCC(=O)O", "product": "CC(=O)N[C-](O)C(=O)OCC(=O)O", "deprotonation_enthalpy_kj_per_mol": 1446.1}
{"substituent": "H", "molecule": "O=C(O)COC(=O)CO", "product": "O=C(O)COC(=O)[CH-]O", "deprotonation_enthalpy_kj_per_mol": 1446.4}
{"substituent": "methyl", "molecule": "CC(O)C(=O)OCC(=O)O", "product": "C[C-](O)C(=O)OCC(=O)O", "deprotonation_enthalpy_kj_per_mol": 1446.4}
{"substituent": "ethyl", "molecule": "CCC(O)C(=O)OCC(=O)O", "product": "CC[C-](O)C(=O)OCC(=O)O", "deprotonation_enthalpy_kj_per_mol": 1446.7}
{"substituent": "isopropyl", "molecule": "CC(C)C(O)C(=O)OCC(=O)O", "product": "CC(C)[C-](O)C(=O)OCC(=O)O", "deprotonation_enthalpy_kj_per_mol": 1448.9}
{"substituent": "mercapto", "molecule": "O=C(O)COC(=O)C(O)S", "product": "O=C(O)COC(=O)[C-](O)S", "deprotonation_enthalpy_kj_per_mol": 1449.9}
{"substituent": "tert-butyl", "molecule": "CC(C)(C)C(O)C(=O)OCC(=O)O", "product": "CC(C)(C)[C-](O)C(=O)OCC(=O)O", "deprotonation_enthalpy_kj_per_mol": 1452.8}
{"substituent": "amino", "molecule": "NC(O)C(=O)OCC(=O)O", "product": "N[C-](O)C(=O)OCC(=O)O", "deprotonation_enthalpy_kj_per_mol": 1456.3}
{"substituent": "dimethylamino", "molecule": "CN(C)C(O)C(=O)OCC(=O)O", "product": "CN(C)[C-](O)C(=O)OCC(=O)O", "deprotonation_enthalpy_kj_per_mol": 1457.7}
{"substituent": "acetoxy", "molecule": "CC(=O)OC(O)C(=O)OCC(=O)O", "product": "CC(=O)O[C-](O)C(=O)OCC(=O)O", "deprotonation_enthalpy_kj_per_mol": 1459.9}
{"substituent": "methoxy", "molecule": "COC(O)C(=O)OCC(=O)O", "product": "CO[C-](O)C(=O)OCC(=O)O", "deprotonation_enthalpy_kj_per_mol": 1466.8}
{"substituent": "fluoro", "molecule": "O=C(O)COC(=O)C(O)F", "product": "O=C(O)COC(=O)[C-](O)F", "deprotonation_enthalpy_kj_per_mol": 1468.3}
{"substituent": "hydroxymethyl", "molecule": "O=C(O)COC(=O)C(O)CO", "product": "O=C(O)COC(=O)[C-](O)CO", "deprotonation_enthalpy_kj_per_mol": 1503.8}
{"substituent": "aminomethyl", "molecule": "NCC(O)C(=O)OCC(=O)O", "product": "NC[C-](O)C(=O)OCC(=O)O", "deprotonation_enthalpy_kj_per_mol": 1521.1}